Calculated conformers (isolated molecules, atoms numbered as in the SMILES, hydrogens last, ±0.1 kcal/mol)

CC(=O)Nc1ccc(F)cc1:

| conformer | shape | energy above the lowest (kcal/mol) |
| --- | --- | --- |
| 1 | C1-C2-N4-C5 -178°; C2-N4-C5-C6 179° | 0.00 |
| 2 | C1-C2-N4-C5 0°; C2-N4-C5-C6 180° | 4.12 |

O=P(O)(O)O/C=C/CC1CC1:

| conformer | shape | energy above the lowest (kcal/mol) |
| --- | --- | --- |
| 1 | O1-P2-O3-H12 25°; O1-P2-O4-H13 38°; O1-P2-O5-C6 38°; P2-O5-C6-C7 157°; C6-C7-C8-C9 121° | 0.00 |
| 2 | O1-P2-O3-H12 -37°; O1-P2-O4-H13 -26°; O1-P2-O5-C6 -37°; P2-O5-C6-C7 -161°; C6-C7-C8-C9 115° | 0.28 |
| 3 | O1-P2-O3-H12 14°; O1-P2-O4-H13 15°; O1-P2-O5-C6 62°; P2-O5-C6-C7 -47°; C6-C7-C8-C9 -117° | 0.75 |
| 4 | O1-P2-O3-H12 -19°; O1-P2-O4-H13 178°; O1-P2-O5-C6 -41°; P2-O5-C6-C7 -156°; C6-C7-C8-C9 -122° | 0.95 |
| 5 | O1-P2-O3-H12 -28°; O1-P2-O4-H13 -36°; O1-P2-O5-C6 178°; P2-O5-C6-C7 -175°; C6-C7-C8-C9 -5° | 1.33 |

N[C@@H]1CO[C@@H]2C[C@@H](C(=O)Nc3cnncn3)CS[C@H]12:

| conformer | shape | energy above the lowest (kcal/mol) |
| --- | --- | --- |
| 1 | H20-N1-C2-C3 -173°; C6-C7-C8-O9 47°; C7-C8-N10-C11 -178°; C8-N10-C11-C12 0°; O4 on C5 axial; C8 on C7 equatorial; C2 on C19 equatorial | 0.00 |
| 2 | H20-N1-C2-C3 76°; C6-C7-C8-O9 120°; C7-C8-N10-C11 179°; C8-N10-C11-C12 -1° | 1.25 |
| 3 | H20-N1-C2-C3 62°; C6-C7-C8-O9 23°; C7-C8-N10-C11 4°; C8-N10-C11-C12 170°; O4 on C5 axial; C8 on C7 equatorial; C2 on C19 equatorial | 1.96 |
| 4 | H20-N1-C2-C3 60°; C6-C7-C8-O9 117°; C7-C8-N10-C11 179°; C8-N10-C11-C12 -4° | 2.10 |
| 5 | H20-N1-C2-C3 62°; C6-C7-C8-O9 102°; C7-C8-N10-C11 -6°; C8-N10-C11-C12 -179°; O4 on C5 axial; C8 on C7 equatorial; C2 on C19 equatorial | 2.18 |